Calculated isomers of C9H14O (isolated molecules, 298.15 K, ±0.5 kcal/mol)

isomer: ΔH relative to the lowest isomer listed (kcal/mol)
C=C/C=C\O[C@@H](C=C)CC: 30.0
CC(=O)CC#CCC(C)C: 19.1
OC[C@@H]1CCC=C1C1CC1: 17.8
O=C1CCC(C2CC2)CC1: 0.0